Effects of one substituent, computed (gas phase)

Length of the C:C bond:

substituent: molecule, length of the C:C bond (Å)
vinyl: C=Cc1coc(-c2ccccc2)n1, 1.356
ethyl: CCc1coc(-c2ccccc2)n1, 1.351
formyl: O=Cc1coc(-c2ccccc2)n1, 1.356
acetoxy: CC(=O)Oc1coc(-c2ccccc2)n1, 1.355
benzyl: c1ccc(Cc2coc(-c3ccccc3)n2)cc1, 1.352
ethynyl: C#Cc1coc(-c2ccccc2)n1, 1.356
methoxycarbonyl: COC(=O)c1coc(-c2ccccc2)n1, 1.354
fluoro: Fc1coc(-c2ccccc2)n1, 1.349
isopropyl: CC(C)c1coc(-c2ccccc2)n1, 1.353
carboxy: O=C(O)c1coc(-c2ccccc2)n1, 1.351
tert-butyl: CC(C)(C)c1coc(-c2ccccc2)n1, 1.353
methylthio: CSc1coc(-c2ccccc2)n1, 1.353
acetyl: CC(=O)c1coc(-c2ccccc2)n1, 1.355
cyano: N#Cc1coc(-c2ccccc2)n1, 1.355
methoxy: COc1coc(-c2ccccc2)n1, 1.357
trifluoromethyl: FC(F)(F)c1coc(-c2ccccc2)n1, 1.349
H: c1ccc(-c2ncco2)cc1, 1.349
hydroxy: Oc1coc(-c2ccccc2)n1, 1.352
phenyl: c1ccc(-c2coc(-c3ccccc3)n2)cc1, 1.357
dimethylamino: CN(C)c1coc(-c2ccccc2)n1, 1.361

Length of the C=O bond:

substituent: molecule, length of the C=O bond (Å)
acetoxy: COCCN(C)C(=O)COC(C)=O, 1.219
formyl: COCCN(C)C(=O)CC=O, 1.225
H: COCCN(C)C(C)=O, 1.225
trimethylsilyl: COCCN(C)C(=O)C[Si](C)(C)C, 1.229
propargyl: C#CCCC(=O)N(C)CCOC, 1.222
methyl: CCC(=O)N(C)CCOC, 1.224